## Electron affinities of radicals (computed, gas phase, 298.15 K, from a machine-learned potential, ±2 kJ/mol)

{"radical": "C[Si](C)(C)c1ccc([O])s1", "anion": "C[Si](C)(C)c1ccc([O-])s1", "electron_affinity_kj_per_mol": 215.0}